Calculated bond strengths of CCCNc1cccc(C(C)=O)c1 (isolated molecules, 298.15 K, ±0.6 kcal/mol)

bond: radicals formed | bond dissociation enthalpy (kcal/mol)
C-H: CCCNc1[c]ccc(C(C)=O)c1 + hydrogen atom ([H]) | 112.8
C-H: CCCNc1cc[c]c(C(C)=O)c1 + hydrogen atom ([H]) | 112.7
C-H: CCCNc1c[c]cc(C(C)=O)c1 + hydrogen atom ([H]) | 112.4
C-H: CCCNc1[c]c(C(C)=O)ccc1 + hydrogen atom ([H]) | 112.1
C-N: CCC[NH] + CC(=O)c1c[c]ccc1 | 100.9
C-H: [CH2]CCNc1cccc(C(C)=O)c1 + hydrogen atom ([H]) | 100.9
C-H: C[CH]CNc1cccc(C(C)=O)c1 + hydrogen atom ([H]) | 98.8
C-C: CCCNc1c[c]ccc1 + acetyl radical (C[C]=O) | 98.0
C-H: [CH2]C(=O)c1cccc(NCCC)c1 + hydrogen atom ([H]) | 96.5
C-H: CC[CH]Nc1cccc(C(C)=O)c1 + hydrogen atom ([H]) | 90.9
C-C: methyl radical ([CH3]) + [CH2]CNc1cccc(C(C)=O)c1 | 89.7
N-H: CCC[N]c1cccc(C(C)=O)c1 + hydrogen atom ([H]) | 88.5
C-C: CCCNc1cccc([C]=O)c1 + methyl radical ([CH3]) | 84.6
C-C: ethyl radical ([CH2]C) + [CH2]Nc1cccc(C(C)=O)c1 | 80.2
C-N: [CH2]CC + CC(=O)c1cccc([NH])c1 | 74.0